**Calculated electron affinities of radicals (isolated molecules, 298.15 K, ±0.02 eV)**

| radical | anion | electron affinity (eV) |
| --- | --- | --- |
| C#CN1CC[N]CC1 | C#CN1CC[N-]CC1 | 1.135 |
| CC(=O)OC1CCC(=O)[C](C(C)(C)C)C1 | CC(=O)OC1CCC(=O)[C-](C(C)(C)C)C1 | 1.887 |
| CC(=O)OC1C[CH]C(=O)C(C(C)(C)C)C1 | CC(=O)OC1C[CH-]C(=O)C(C(C)(C)C)C1 | 1.903 |
| [C]#CN1CCNCC1 | [C-]#CN1CCNCC1 | 1.998 |
| [CH2]C(=O)OC1CCC(=O)C(C(C)(C)C)C1 | [CH2-]C(=O)OC1CCC(=O)C(C(C)(C)C)C1 | 2.107 |
| COCC([O])C=CC1CC1 | COCC([O-])C=CC1CC1 | 2.206 |
| N#Cc1ccc(C=N[NH])cc1 | N#Cc1ccc(C=N[NH-])cc1 | 2.401 |
| [S]c1coc(S)n1 | [S-]c1coc(S)n1 | 2.417 |
| C=C(C)CC(O)C[O] | C=C(C)CC(O)C[O-] | 2.500 |
| [CH2]S(=O)(=O)CC(=N)OC | [CH2-]S(=O)(=O)CC(=N)OC | 2.569 |
| C=C(C)CC([O])CO | C=C(C)CC([O-])CO | 2.666 |
| COC(=O)c1cccc([N]C[N+](=O)[O-])c1 | COC(=O)c1cccc([N-]C[N+](=O)[O-])c1 | 2.705 |
| COC(=N)[CH]S(C)(=O)=O | COC(=N)[CH-]S(C)(=O)=O | 2.835 |
| N#Cc1cc(C[O])on1 | N#Cc1cc(C[O-])on1 | 2.942 |